# Reaction thermochemistry, computed (gas phase, 298.15 K, ±0.6 kcal/mol)

| reaction | type | heat of reaction (kcal/mol) |
| --- | --- | --- |
| NC(=O)c1ncc([N+](=O)[O-])o1 + O -> NC(=O)c1ncco1 + O[N+](=O)[O-] | reverse of the nitration of the aromatic ring with nitric acid | 20.5 |
| Cc1ncco1 + NC=O -> NC(=O)c1ncco1 + C | reverse of the exchange of groups with methane | -4.6 |
| NCc1coc(-c2ccc([N+](=O)[O-])cc2)n1 + O -> NCc1coc(-c2ccccc2)n1 + O[N+](=O)[O-] | reverse of the nitration of the aromatic ring with nitric acid | 29.9 |
| CN + Cc1coc(-c2ccccc2)n1 -> NCc1coc(-c2ccccc2)n1 + C | reverse of the exchange of groups with methane | -4.1 |
| CC(C)c1nc(CN)co1 -> NCc1coc(C2CC2)n1 + [H][H] | reverse of the opening of the three-membered ring with hydrogen | 36.8 |
| NCc1nc(C2CC2)oc1[N+](=O)[O-] + O -> NCc1coc(C2CC2)n1 + O[N+](=O)[O-] | reverse of the nitration of the aromatic ring with nitric acid | 24.1 |
| NC(Cl)c1coc(C=O)n1 + Cl -> NCc1coc(C=O)n1 + ClCl | reverse of the chlorination of a saturated carbon | 32.9 |
| N#CC(O)c1nc(CN)co1 -> NCc1coc(C=O)n1 + C#N | reverse of the addition of hydrogen cyanide to the carbonyl group | 11.7 |
| NCc1nc(Cl)oc1Cl + Cl -> NCc1coc(Cl)n1 + ClCl | reverse of the chlorination of the aromatic ring | 24.4 |
| NC(Cl)c1coc(Cl)n1 + Cl -> NCc1coc(Cl)n1 + ClCl | reverse of the chlorination of a saturated carbon | 32.9 |
| NCc1nc(F)oc1Cl + Cl -> NCc1coc(F)n1 + ClCl | reverse of the chlorination of the aromatic ring | 24.1 |
| NC(Cl)c1coc(F)n1 + Cl -> NCc1coc(F)n1 + ClCl | reverse of the chlorination of a saturated carbon | 32.8 |